Bonds broken and formed, computed (gas phase, 298.15 K, bond dissociation enthalpies in kJ/mol, machine-learned potential, ±2 kJ/mol)

CC(=O)OCNC(=O)CC=[N+]=[N-] + water (O) -> [N-]=[N+]=CCC(=O)O + CC(=O)OCN; broken C-N in CC(=O)OCNC(=O)CC=[N+]=[N-] 410, O-H in water (O) 496; formed C-O in [N-]=[N+]=CCC(=O)O 454, N-H in CC(=O)OCN 432; ΔH 906 - 886 = 20 kJ/mol